# Bond dissociation enthalpy by substituent, calculated (isolated molecules, 298.15 K, ±0.02 eV)

substituent,molecule,product,bond dissociation enthalpy (eV)
dihydroxyboryl,C=CC(CO)OC(=O)CB(O)O,[CH]=C + O=C(CB(O)O)O[CH]CO,4.426
cyano,C=CC(CO)OC(=O)CC#N,[CH]=C + N#CCC(=O)O[CH]CO,4.388
bromo,C=CC(CO)OC(=O)CBr,[CH]=C + O=C(CBr)O[CH]CO,4.357
propynyl,C=CC(CO)OC(=O)CC#CC,[CH]=C + CC#CCC(=O)O[CH]CO,4.338
ethyl,C=CC(CO)OC(=O)CCC,[CH]=C + CCCC(=O)O[CH]CO,4.342
H,C=CC(CO)OC(C)=O,[CH]=C + CC(=O)O[CH]CO,4.327

substituent,molecule,product,bond dissociation enthalpy (eV)
trifluoromethyl,O=C(OCC(F)(F)F)c1cccc(C(F)(F)F)c1,O=[C]OCC(F)(F)F + FC(F)(F)c1c[c]ccc1,4.724
H,COC(=O)c1cccc(C(F)(F)F)c1,CO[C]=O + FC(F)(F)c1c[c]ccc1,4.675
carbamoyl,NC(=O)COC(=O)c1cccc(C(F)(F)F)c1,NC(=O)CO[C]=O + FC(F)(F)c1c[c]ccc1,4.661
acetamido,CC(=O)NCOC(=O)c1cccc(C(F)(F)F)c1,CC(=O)NCO[C]=O + FC(F)(F)c1c[c]ccc1,4.698
methoxy,COCOC(=O)c1cccc(C(F)(F)F)c1,COCO[C]=O + FC(F)(F)c1c[c]ccc1,4.614
hydroxy,O=C(OCO)c1cccc(C(F)(F)F)c1,O=[C]OCO + FC(F)(F)c1c[c]ccc1,4.702
methyl,CCOC(=O)c1cccc(C(F)(F)F)c1,CCO[C]=O + FC(F)(F)c1c[c]ccc1,4.663
acetyl,CC(=O)COC(=O)c1cccc(C(F)(F)F)c1,CC(=O)CO[C]=O + FC(F)(F)c1c[c]ccc1,4.728
chloro,O=C(OCCl)c1cccc(C(F)(F)F)c1,O=[C]OCCl + FC(F)(F)c1c[c]ccc1,4.630
isopropyl,CC(C)COC(=O)c1cccc(C(F)(F)F)c1,CC(C)CO[C]=O + FC(F)(F)c1c[c]ccc1,4.666
fluoro,O=C(OCF)c1cccc(C(F)(F)F)c1,O=[C]OCF + FC(F)(F)c1c[c]ccc1,4.656
cyano,N#CCOC(=O)c1cccc(C(F)(F)F)c1,N#CCO[C]=O + FC(F)(F)c1c[c]ccc1,4.738

substituent,molecule,product,bond dissociation enthalpy (eV)
aminomethyl,CC(CCCN)C(=O)N=[N+]=[N-],[CH2]C(CCCN)C(=O)N=[N+]=[N-] + [H],4.420
hydroxymethyl,CC(CCCO)C(=O)N=[N+]=[N-],[CH2]C(CCCO)C(=O)N=[N+]=[N-] + [H],4.443
H,CCC(C)C(=O)N=[N+]=[N-],[CH2]C(CC)C(=O)N=[N+]=[N-] + [H],4.426
cyclopropyl,CC(CCC1CC1)C(=O)N=[N+]=[N-],[CH2]C(CCC1CC1)C(=O)N=[N+]=[N-] + [H],4.424
carbamoyl,CC(CCC(N)=O)C(=O)N=[N+]=[N-],[CH2]C(CCC(N)=O)C(=O)N=[N+]=[N-] + [H],4.446
vinyl,C=CCCC(C)C(=O)N=[N+]=[N-],[CH2]C(CCC=C)C(=O)N=[N+]=[N-] + [H],4.425
tert-butyl,CC(CCC(C)(C)C)C(=O)N=[N+]=[N-],[CH2]C(CCC(C)(C)C)C(=O)N=[N+]=[N-] + [H],4.425
trifluoromethyl,CC(CCC(F)(F)F)C(=O)N=[N+]=[N-],[CH2]C(CCC(F)(F)F)C(=O)N=[N+]=[N-] + [H],4.433